**Electron affinities of radicals (computed, isolated molecules, 298.15 K, machine-learned potential, ±0.02 eV)**

radical	anion	electron affinity (eV)
[C]#Cc1cccc(CO)n1	[C-]#Cc1cccc(CO)n1	3.563
C#Cc1cccc(C[O])n1	C#Cc1cccc(C[O-])n1	2.306
[C]#Cc1cccc(N(C)C)n1	[C-]#Cc1cccc(N(C)C)n1	3.209
[C]#Cc1cccc(NC(C)=O)n1	[C-]#Cc1cccc(NC(C)=O)n1	3.470
C#Cc1cccc([N]C(C)=O)n1	C#Cc1cccc([N-]C(C)=O)n1	3.090
C#Cc1cccc(NC([CH2])=O)n1	C#Cc1cccc(NC([CH2-])=O)n1	2.143
[C]#Cc1cccc(O)n1	[C-]#Cc1cccc(O)n1	3.424
C#Cc1cccc([O])n1	C#Cc1cccc([O-])n1	2.941
[C]#Cc1cccc(OC(C)=O)n1	[C-]#Cc1cccc(OC(C)=O)n1	3.608
C#Cc1cccc(OC([CH2])=O)n1	C#Cc1cccc(OC([CH2-])=O)n1	2.412
[C]#Cc1cccc(S)n1	[C-]#Cc1cccc(S)n1	3.495
C#Cc1cccc([S])n1	C#Cc1cccc([S-])n1	2.774